# Calculated torsional energies (isolated molecules, the rest relaxed at each angle, atoms numbered as in the SMILES, hydrogens last, machine-learned potential, ±0.004 eV)

## C#CCN=C=O

C2-C3-N4-C5 angle (degrees): relative energy (eV)
-120: 0.054
-60: 0.020
0: 0.000
60: 0.020
120: 0.054
180: 0.063

## FC(F)(F)c1ccc(C2C=CCC=C2)cc1

F1-C2-C5-C6 angle (degrees): relative energy (eV)
-120: 0.000
-60: 0.003
0: 0.000
60: 0.003
120: 0.000
180: 0.003

## Cc1ccc(C[SiH2]Cl)cc1

C5-C6-Si7-Cl8 angle (degrees): relative energy (eV)
-120: 0.106
-60: 0.018
0: 0.137
60: 0.018
120: 0.106
180: 0.000